Bond dissociation enthalpy by substituent (computed, gas phase, 298.15 K, from a machine-learned potential, ±0.5 kcal/mol)

substituent	molecule	product	bond dissociation enthalpy (kcal/mol)
formyl	COC(CC=O)(OC)S(C)=O	CO[C](OC)S(C)=O + [CH2]C=O	78.4
cyclopropyl	COC(CC1CC1)(OC)S(C)=O	CO[C](OC)S(C)=O + [CH2]C1CC1	83.5
carboxy	COC(CC(=O)O)(OC)S(C)=O	CO[C](OC)S(C)=O + [CH2]C(=O)O	83.8
allyl	C=CCCC(OC)(OC)S(C)=O	[CH2]CC=C + CO[C](OC)S(C)=O	84.8
dihydroxyboryl	COC(CB(O)O)(OC)S(C)=O	CO[C](OC)S(C)=O + [CH2]B(O)O	85.9